Conformers, computed (gas phase, atoms numbered as in the SMILES, hydrogens last, ±0.1 kcal/mol)

C=C[C@@]1(C[C@@H]2CCC[C@@H](NC)C2)[C@H](SC)SC[C@@H]1SCC#CCl:

conformer,shape,ΔE (kcal/mol)
1,C1-C2-C3-C4 -60°; C2-C3-C4-C5 -78°; C3-C4-C5-C6 -175°; C8-C9-N10-C11 -162°; C3-C13-S14-C15 89°; C4 on C5 equatorial; N10 on C9 axial,0.00
2,C1-C2-C3-C4 11°; C2-C3-C4-C5 85°; C3-C4-C5-C6 -68°; C8-C9-N10-C11 -60°; C3-C13-S14-C15 157°; C4 on C5 equatorial; N10 on C9 axial,2.30
3,C1-C2-C3-C4 113°; C2-C3-C4-C5 -55°; C3-C4-C5-C6 85°; C8-C9-N10-C11 -171°; C3-C13-S14-C15 91°; C4 on C5 equatorial; N10 on C9 axial,3.07
4,C1-C2-C3-C4 -141°; C2-C3-C4-C5 74°; C3-C4-C5-C6 -60°; C8-C9-N10-C11 -59°; C3-C13-S14-C15 158°; C4 on C5 equatorial; N10 on C9 axial,3.32
5,C1-C2-C3-C4 -129°; C2-C3-C4-C5 61°; C3-C4-C5-C6 -93°; C8-C9-N10-C11 -57°; C3-C13-S14-C15 175°; C4 on C5 equatorial; N10 on C9 axial,3.33

C=C[C@@]1(C[C@@H]2CCC[C@H](NC)C2)[C@H](SC)SC[C@@H]1SCC#CCl:

conformer,shape,ΔE (kcal/mol)
1,C1-C2-C3-C4 65°; C2-C3-C4-C5 69°; C3-C4-C5-C6 -73°; C8-C9-N10-C11 72°; C3-C13-S14-C15 -180°; C4 on C5 equatorial; N10 on C9 equatorial,0.00
2,C1-C2-C3-C4 79°; C2-C3-C4-C5 42°; C3-C4-C5-C6 -170°; C8-C9-N10-C11 73°; C3-C13-S14-C15 -177°; C4 on C5 equatorial; N10 on C9 equatorial,0.18
3,C1-C2-C3-C4 107°; C2-C3-C4-C5 -44°; C3-C4-C5-C6 -72°; C8-C9-N10-C11 73°; C3-C13-S14-C15 -179°; C4 on C5 axial; N10 on C9 axial,2.28
4,C1-C2-C3-C4 109°; C2-C3-C4-C5 -66°; C3-C4-C5-C6 -148°; C8-C9-N10-C11 80°; C3-C13-S14-C15 -176°,4.15
5,C1-C2-C3-C4 70°; C2-C3-C4-C5 65°; C3-C4-C5-C6 -83°; C8-C9-N10-C11 75°; C3-C13-S14-C15 -175°; C4 on C5 axial; N10 on C9 axial,4.68